# Geometry (computed, gas phase, Å, at the energy minimum)

25
C9H11F3O2
H -0.2880 -1.3675 1.2178
H -2.6935 1.2458 1.0047
H -1.8618 0.1628 -2.8202
F 0.1183 -1.3728 3.7304
H -0.8907 -1.2364 -0.9740
F 2.1194 -2.0355 4.1788
C -0.4686 -0.2488 -1.1945
O 1.5369 -1.9303 2.1064
H 1.1515 0.3634 -3.3589
C 1.4534 -0.8492 0.0480
C -0.7999 0.1198 -2.6116
H 2.5335 -0.8655 0.0445
C -0.3185 2.0594 -0.0993
H -2.7149 -0.4444 0.2562
C 0.7801 -1.3412 1.0867
C 1.3884 -1.3577 3.3145
H 0.6472 1.8923 0.3786
H -0.2322 0.6673 -4.5532
C -2.2161 0.5094 0.3738
C 0.0913 0.4004 -3.5582
C -1.0618 0.7687 -0.2412
H -0.1228 2.5009 -1.0771
H -0.8858 2.7648 0.5028
O 0.9493 -0.3203 -1.0846
F 1.7856 -0.0851 3.3296

Structure: C=C[C@@H](O/C=C/OC(F)(F)F)C(=C)C

23
C6H12ClFN2S
F 0.4078 0.3119 -2.9315
N -2.5139 0.9191 0.7127
C 2.2222 0.1437 -1.4337
H 1.1009 -1.6870 -1.3073
C -1.3638 0.2495 1.1872
H 2.8686 0.7545 -0.8021
H -3.1994 1.0425 1.4434
H 2.8160 -0.2235 -2.2726
Cl -0.4918 1.2174 2.5295
C -0.3533 0.0616 0.0547
S 0.0440 1.6948 -0.7158
C -1.7510 -1.0731 1.8158
H -2.2172 -1.6976 1.0545
H 1.5448 1.9054 -2.4980
H -0.8694 -0.5138 -0.7160
N 0.8025 -0.6727 0.4713
H -2.3097 1.8104 0.2836
H 2.4964 -1.6294 -0.2455
H -0.8784 -1.5785 2.2134
C 1.1308 1.0372 -1.9878
H 1.3079 -0.1358 1.1673
C 1.6718 -1.0387 -0.6410
H -2.4655 -0.8981 2.6183

Structure: C[C@@](N)(Cl)[C@@H]1NCC[C@@H](F)S1

23
C6H12ClFN2S
H -1.4529 -2.0800 1.4633
C -1.1020 -1.3960 -0.4199
H 0.3755 1.7043 2.1026
Cl 0.1324 -2.6921 -0.9504
N -1.9500 -1.8587 0.6119
H 2.3626 2.5871 0.9153
C 2.0016 1.5832 0.6815
C -1.9143 -1.0648 -1.6550
S 0.6506 -0.6347 1.5949
H -1.0302 0.5575 0.3647
H 2.8637 0.9341 0.5235
H 1.7255 1.9995 -1.4144
H -2.4736 -1.9447 -1.9675
H 0.3225 2.3573 -0.4272
C -0.2921 -0.1917 0.0653
N 0.5248 0.3721 -0.9654
C 1.1313 1.6378 -0.5775
H -2.6153 -0.2681 -1.4082
F 2.0411 1.0335 2.9806
H 1.2320 -0.3020 -1.2378
H -2.4925 -2.6571 0.3164
H -1.2694 -0.7410 -2.4639
C 1.2287 1.0645 1.8670

Structure: C[C@@](N)(Cl)[C@@H]1NCC[C@H](F)S1

8
C2BrN3O2
C 0.0390 0.0506 -0.0234
N 1.2064 1.3023 -1.2748
N -0.0530 -0.5443 -1.1762
O -0.4798 0.1948 2.2626
O 0.6717 0.2109 -2.0083
Br -1.6105 -2.0102 1.0750
N 0.8186 1.1895 -0.0952
C -0.5925 -0.3935 1.2403

Structure: O=C(Br)c1nnon1

29
C14H11F3O
H -1.6132 -1.3040 -1.0124
C 0.5167 0.0388 -0.0015
O 4.5958 -0.7731 -0.4019
C -2.6695 1.8240 0.9651
C 2.3023 -1.6133 -0.0868
C 3.2211 -0.5914 -0.2698
C -0.9164 0.3736 0.1334
H 1.1588 2.0755 -0.2399
C 2.8170 0.7347 -0.3144
C -1.3232 1.5056 0.8430
H 3.5584 1.5050 -0.4674
H -5.7385 0.5069 0.4822
H -2.9602 2.7003 1.5303
H -5.4075 2.0172 -0.3568
H 2.6084 -2.6453 -0.0352
F 4.9449 -2.8368 0.3703
C -3.6540 1.0260 0.3843
F 6.3888 -1.8536 -0.8809
H -0.5814 2.1285 1.3248
F 4.5410 -2.5686 -1.7218
H -5.3070 1.9526 1.3985
C 0.9564 -1.2840 0.0417
C -5.1071 1.3935 0.4861
H -3.9924 -0.7436 -0.7781
C -3.2471 -0.1080 -0.3174
C -1.9020 -0.4303 -0.4434
C 5.0963 -1.9945 -0.6552
H 0.2408 -2.0785 0.2022
C 1.4729 1.0429 -0.1792

Structure: Cc1ccc(-c2ccc(OC(F)(F)F)cc2)cc1